# Calculated conformers (isolated molecules, atoms numbered as in the SMILES, hydrogens last, ±0.1 kcal/mol)

## C1CC[C@@H]2[C@H]3CCCC[C@@H]3SC[C@H]2NC1

{"conformer": "1", "shape": "C3 on C4 equatorial; C6 on C5 equatorial; C9 on C10 equatorial; N14 on C13 equatorial; C4 on C5 equatorial; S11 on C10 equatorial", "relative_energy_kcal_per_mol": 0.00}
{"conformer": "2", "shape": "differs in other angles", "relative_energy_kcal_per_mol": 5.22}
{"conformer": "3", "shape": "differs in other angles", "relative_energy_kcal_per_mol": 5.26}
{"conformer": "4", "shape": "differs in other angles", "relative_energy_kcal_per_mol": 7.57}

## CC(=O)n1nccc1Cl

{"conformer": "1", "shape": "C1-C2-N4-N5 0°", "relative_energy_kcal_per_mol": 0.00}
{"conformer": "2", "shape": "C1-C2-N4-N5 -180°", "relative_energy_kcal_per_mol": 5.50}

## CC(=O)OC[C@@H]([SiH3])CO

{"conformer": "1", "shape": "C1-C2-O4-C5 -179°; C2-O4-C5-C6 -95°; O4-C5-C6-Si7 -55°; C5-C6-C8-O9 55°; C6-C8-O9-H21 -81°; hydrogen bond O9-H···O3 2.01 Å", "relative_energy_kcal_per_mol": 0.00}
{"conformer": "2", "shape": "C1-C2-O4-C5 178°; C2-O4-C5-C6 -86°; O4-C5-C6-Si7 -28°; C5-C6-C8-O9 -85°; C6-C8-O9-H21 72°; hydrogen bond O9-H···O3 1.92 Å", "relative_energy_kcal_per_mol": 1.65}
{"conformer": "3", "shape": "C1-C2-O4-C5 179°; C2-O4-C5-C6 -180°; O4-C5-C6-Si7 178°; C5-C6-C8-O9 75°; C6-C8-O9-H21 -48°", "relative_energy_kcal_per_mol": 2.63}
{"conformer": "4", "shape": "C1-C2-O4-C5 180°; C2-O4-C5-C6 177°; O4-C5-C6-Si7 -66°; C5-C6-C8-O9 -82°; C6-C8-O9-H21 54°", "relative_energy_kcal_per_mol": 2.63}
{"conformer": "5", "shape": "C1-C2-O4-C5 -180°; C2-O4-C5-C6 -81°; O4-C5-C6-Si7 -179°; C5-C6-C8-O9 -69°; C6-C8-O9-H21 81°", "relative_energy_kcal_per_mol": 3.33}

## CC(=O)NNC(=O)N[N+](=O)[O-]

{"conformer": "1", "shape": "C1-C2-N4-N5 173°; C2-N4-N5-C6 -151°; N4-N5-C6-O7 -8°; N5-C6-N8-N9 -27°; C6-N8-N9-O10 23°; hydrogen bond N5-H···O10 2.00 Å", "relative_energy_kcal_per_mol": 0.00}
{"conformer": "2", "shape": "C1-C2-N4-N5 -19°; C2-N4-N5-C6 -72°; N4-N5-C6-O7 3°; N5-C6-N8-N9 -6°; C6-N8-N9-O10 -173°; hydrogen bond N5-H···O11 1.95 Å", "relative_energy_kcal_per_mol": 0.38}
{"conformer": "3", "shape": "C1-C2-N4-N5 171°; C2-N4-N5-C6 108°; N4-N5-C6-O7 -153°; N5-C6-N8-N9 54°; C6-N8-N9-O10 -25°", "relative_energy_kcal_per_mol": 2.90}
{"conformer": "4", "shape": "C1-C2-N4-N5 170°; C2-N4-N5-C6 115°; N4-N5-C6-O7 -153°; N5-C6-N8-N9 54°; C6-N8-N9-O10 155°; hydrogen bond N4-H···O11 2.19 Å", "relative_energy_kcal_per_mol": 2.92}
{"conformer": "5", "shape": "C1-C2-N4-N5 167°; C2-N4-N5-C6 93°; N4-N5-C6-O7 -160°; N5-C6-N8-N9 -171°; C6-N8-N9-O10 144°", "relative_energy_kcal_per_mol": 4.71}

## C#CCNC(=O)c1cccc(C(=O)OC)c1

{"conformer": "1", "shape": "C2-C3-N4-C5 177°; C3-N4-C5-O6 -2°; N4-C5-C7-C8 -162°; C10-C11-C12-O13 179°; C11-C12-O14-C15 -180°", "relative_energy_kcal_per_mol": 0.00}
{"conformer": "2", "shape": "C2-C3-N4-C5 -179°; C3-N4-C5-O6 3°; N4-C5-C7-C8 161°; C10-C11-C12-O13 -2°; C11-C12-O14-C15 -179°", "relative_energy_kcal_per_mol": 0.21}
{"conformer": "3", "shape": "C2-C3-N4-C5 -113°; C3-N4-C5-O6 -6°; N4-C5-C7-C8 -161°; C10-C11-C12-O13 180°; C11-C12-O14-C15 -180°", "relative_energy_kcal_per_mol": 0.32}
{"conformer": "4", "shape": "C2-C3-N4-C5 -136°; C3-N4-C5-O6 -5°; N4-C5-C7-C8 -159°; C10-C11-C12-O13 1°; C11-C12-O14-C15 180°", "relative_energy_kcal_per_mol": 0.56}
{"conformer": "5", "shape": "C2-C3-N4-C5 -178°; C3-N4-C5-O6 4°; N4-C5-C7-C8 -22°; C10-C11-C12-O13 0°; C11-C12-O14-C15 -180°", "relative_energy_kcal_per_mol": 0.59}

## CC(=O)N(c1cccnc1)C(F)(F)F

{"conformer": "1", "shape": "C1-C2-N4-C5 -173°; C2-N4-C5-C6 -74°; C2-N4-C11-F12 51°", "relative_energy_kcal_per_mol": 0.00}
{"conformer": "2", "shape": "C1-C2-N4-C5 173°; C2-N4-C5-C6 -93°; C2-N4-C11-F12 -53°", "relative_energy_kcal_per_mol": 0.05}
{"conformer": "3", "shape": "C1-C2-N4-C5 -5°; C2-N4-C5-C6 -90°; C2-N4-C11-F12 -59°", "relative_energy_kcal_per_mol": 0.17}